# Proton affinities, calculated (gas phase, 298.15 K, ±2 kJ/mol)

## OC1CCN(F)C1

| ion formed | atom | proton affinity (kJ/mol) |
| --- | --- | --- |
| OC1CC[NH+](F)C1 | N | 879.7 |
| [OH2+]C1CCN(F)C1 | O | 805.2 |

## COc1ncc(C=O)cn1

| ion formed | atom | proton affinity (kJ/mol) |
| --- | --- | --- |
| COc1ncc(C=O)c[nH+]1 | N | 893.2 |
| COc1ncc(C=[OH+])cn1 | O | 830.3 |
| C[OH+]c1ncc(C=O)cn1 | O | 750.7 |

## CC(=O)c1cnccc1C(N)=O

| ion formed | atom | proton affinity (kJ/mol) |
| --- | --- | --- |
| CC(=O)c1cnccc1C(N)=[OH+] | O | 909.8 |
| CC(=O)c1c[nH+]ccc1C(N)=O | N | 909.7 |

## C=C(C)CC(C)CC=O

| ion formed | atom | proton affinity (kJ/mol) |
| --- | --- | --- |
| C=C(C)CC(C)CC=[OH+] | O | 829.2 |

## COCC(=O)OC(=O)CCc1ccccc1

| ion formed | atom | proton affinity (kJ/mol) |
| --- | --- | --- |
| COCC(=O)OC(=[OH+])CCc1ccccc1 | O | 844.6 |
| COCC(=[OH+])OC(=O)CCc1ccccc1 | O | 843.6 |
| C[OH+]CC(=O)OC(=O)CCc1ccccc1 | O | 833.3 |

## COc1ccc(CCOO)cc1

| ion formed | atom | proton affinity (kJ/mol) |
| --- | --- | --- |
| COc1ccc(CC[OH+]O)cc1 | O | 803.2 |
| C[OH+]c1ccc(CCOO)cc1 | O | 802.4 |
| COc1ccc(CCO[OH2+])cc1 | O | 792.3 |

## CC(=O)NN1CCN(N)CC1

| ion formed | atom | proton affinity (kJ/mol) |
| --- | --- | --- |
| CC(=O)N[NH+]1CCN(N)CC1 | N | 937.1 |
| CC(=[OH+])NN1CCN(N)CC1 | O | 926.6 |

## COC(=O)N1CCC(NC(C)=O)CC1=O

| ion formed | atom | proton affinity (kJ/mol) |
| --- | --- | --- |
| COC(=O)N1CCC(NC(C)=O)CC1=[OH+] | O | 956.4 |
| COC(=[OH+])N1CCC(NC(C)=O)CC1=O | O | 943.8 |
| COC(=O)N1CCC(NC(C)=[OH+])CC1=O | O | 899.7 |

## CC(=O)C1CCCC(C(F)(F)F)N1

| ion formed | atom | proton affinity (kJ/mol) |
| --- | --- | --- |
| CC(=O)C1CCCC(C(F)(F)F)[NH2+]1 | N | 920.1 |

## NC(=O)c1nccc(C(=O)O)n1

| ion formed | atom | proton affinity (kJ/mol) |
| --- | --- | --- |
| NC(=O)c1nccc(C(=O)O)[nH+]1 | N | 898.5 |
| NC(=[OH+])c1nccc(C(=O)O)n1 | O | 891.6 |
| NC(=O)c1nc(C(=O)O)cc[nH+]1 | N | 890.5 |
| NC(=O)c1nccc(C(O)=[OH+])n1 | O | 811.8 |